# Geometry, computed (isolated molecules, Å, at the energy minimum)

## CC(C)(C)C1COOC1, C7H14O2

Rotational constants (GHz): 2.798, 1.194, 1.074

23
CC(C)(C)C1COOC1
H 0.7100 1.4994 -1.8597
C -0.3026 0.6132 -0.1550
H 1.9736 -0.2038 0.9306
H -1.1008 0.1771 1.8300
C 0.5856 1.6828 -0.7910
H 0.4802 0.9493 1.8583
C -0.4733 0.9168 1.3333
H -0.5032 -2.7875 -0.4203
H 0.3408 -0.9292 -1.4850
C 1.7571 -0.9302 0.1462
C -1.6727 0.6537 -0.8314
H -1.5845 0.4588 -1.9014
H 0.1386 2.6700 -0.6683
O 1.8104 -2.2450 0.6829
H -0.9500 1.8905 1.4525
H 2.5280 -0.8879 -0.6199
O 0.5082 -2.3530 1.3253
H -2.1306 1.6353 -0.7036
H -2.3525 -0.0863 -0.4073
C 0.3322 -0.7667 -0.4054
C -0.3617 -1.9575 0.2733
H 1.5748 1.7079 -0.3326
H -1.3076 -1.7077 0.7485

## CC(=O)N[C@@H](C#N)COC(C)=O, C7H10N2O3

Rotational constants (GHz): 1.068, 0.821, 0.532

22
CC(=O)N[C@@H](C#N)COC(C)=O
H 0.6682 1.9575 1.1703
C 0.1513 -2.7763 -1.1393
H -0.0701 -2.8218 -0.0736
H -0.4524 -3.5067 -1.6658
N 0.0219 1.2606 0.8468
C 0.4308 0.8451 -1.5618
N -1.0487 3.8857 -1.0168
O -1.2169 -1.0891 -2.1786
H -0.2278 -0.2105 3.7014
C -0.5249 1.3716 -0.4863
C -0.8513 2.7728 -0.7753
H 1.2921 -0.5792 2.8939
H 1.2106 -2.9691 -1.2832
C -0.2082 -1.4050 -1.6077
H 0.8723 1.1071 3.2397
C -0.2265 0.1614 1.6172
H -1.4370 0.7753 -0.5131
O 0.7614 -0.5078 -1.2831
C 0.4744 0.1374 2.9498
O -0.9553 -0.7380 1.2434
H -0.0333 0.9357 -2.5418
H 1.3694 1.3932 -1.5363

## CC(=O)c1n[nH]c2cc(C[C@@]3(CO)CCNC3)c(C=O)cc12, C16H19N3O3

Rotational constants (GHz): 0.613, 0.147, 0.130

41
CC(=O)c1n[nH]c2cc(C[C@@]3(CO)CCNC3)c(C=O)cc12
C -0.1317 -1.6567 1.6746
C 1.1422 -0.2188 -1.6655
H 0.8327 2.6118 -0.0243
C 2.8811 2.8603 -0.7052
N -3.7588 -1.9310 1.3819
C 2.1563 -1.2403 1.0702
H 2.1359 -0.6388 -1.5442
O -1.7534 -2.7361 4.1669
H 3.7971 2.3256 -0.4307
C 1.6576 1.9947 -0.3762
H -1.5052 -0.5490 -1.8165
N 2.7809 3.0423 -2.1592
H -0.8537 1.6898 -1.5700
C -1.1204 -0.8356 -0.8471
H -4.6045 -3.6838 3.4470
O 0.0110 3.3401 -2.3547
C 1.2670 1.3166 -1.7161
N -3.3243 -1.4594 0.1985
C 2.4254 1.7102 -2.6492
H 0.9447 3.5928 -2.4507
C -4.1360 -2.9124 4.0564
O 3.1088 -0.8504 0.4293
H 2.3131 -1.6969 2.0640
H 2.1250 1.7455 -3.6974
H -4.7746 -2.0323 3.9989
H 3.6451 3.3800 -2.5610
C -0.0318 1.9329 -2.2465
H -3.9945 -1.2651 -0.5219
H 1.8987 1.2693 0.3934
H -4.0412 -3.2479 5.0838
C 0.2347 -0.7528 -0.5854
C -2.6797 -2.0848 2.1338
H 0.2539 -1.9923 2.6275
H 0.7543 -0.5542 -2.6315
C -1.9730 -1.2945 0.1632
C 0.7270 -1.1885 0.6890
C -2.7715 -2.5935 3.5170
C -1.5042 -1.6970 1.4206
H -0.2560 1.4846 -3.2247
H 3.2495 0.9929 -2.5403
H 2.8724 3.8228 -0.1978

## O=C1C=CC(=O)C(Oc2ccccc2)=C1, C12H8O3

Rotational constants (GHz): 1.165, 0.383, 0.321

23
O=C1C=CC(=O)C(Oc2ccccc2)=C1
C -0.5606 -2.0905 0.5865
H -1.3458 4.5649 -0.4284
C 2.2144 -2.2482 0.8012
H 0.1769 0.7938 1.1093
C 0.0212 -2.9271 1.5333
C -1.1494 1.5075 -2.0305
C -1.1502 3.5200 -0.6237
C -0.2620 1.3302 0.2807
O -1.4087 0.9709 -3.0872
H -1.6330 -2.0154 0.4789
H -1.8615 3.4713 -2.6298
O -0.3152 -0.5446 -1.2208
C 0.2630 -1.3448 -0.2406
H 3.2899 -2.3111 0.8816
C -0.5527 2.7508 0.4930
O -0.3120 3.2974 1.5576
C -1.4252 2.9384 -1.7968
H 2.2516 -0.8172 -0.8193
C -0.5349 0.7422 -0.9000
H 1.8528 -3.6558 2.3800
C 1.4055 -3.0050 1.6430
C 1.6443 -1.4100 -0.1506
H -0.6084 -3.5179 2.1825

## CC(C)(C)/C=N/OC(=O)CCC(=O)O, C9H15NO4

Rotational constants (GHz): 1.663, 0.255, 0.245

29
CC(C)(C)/C=N/OC(=O)CCC(=O)O
H 4.4161 -0.2594 0.4594
O -5.2488 1.9914 1.3689
H -1.6148 0.3214 1.1527
H 3.9296 -2.1275 -1.1334
C 2.0030 -1.5565 0.7448
N 0.1855 0.0251 -0.5606
H 1.5850 -0.9450 1.5429
H 1.2338 -2.2542 0.4179
C 2.4879 -0.6920 -0.4118
C 3.0740 -1.5730 -1.5189
C 1.3712 0.1106 -1.0120
O -3.0704 2.4150 1.6691
H -4.0256 -0.4131 1.5253
O -0.6624 0.8774 -1.3143
O -2.7352 1.5713 -1.4703
H -4.4160 0.1495 -0.0916
H 1.5945 0.7714 -1.8485
H 3.4128 -0.9722 -2.3637
C 3.5565 0.2904 0.0760
C -1.9509 0.8976 -0.8652
C -3.7353 0.2916 0.7443
H -5.2917 2.8819 1.7387
H 3.8998 0.9340 -0.7349
C -2.2930 0.0644 0.3426
H -2.1069 -0.9821 0.1044
H 2.3351 -2.2880 -1.8799
H 3.1678 0.9220 0.8742
H 2.8408 -2.1265 1.1466
C -3.9424 1.6746 1.2971

## CC(C)(C)/C=N\OC(=O)CCC(=O)O, C9H15NO4

Rotational constants (GHz): 1.840, 0.270, 0.269

29
CC(C)(C)/C=N\OC(=O)CCC(=O)O
H -1.5089 3.8138 -1.0451
H -0.9614 1.0262 2.2018
O 1.1667 -1.9365 1.2986
H 1.0450 1.7510 0.7772
H 0.6328 3.4409 1.0929
C 2.4670 -3.4383 -0.9712
H -2.0092 1.3930 -1.3972
C -1.0407 2.2729 0.4165
H 4.1311 -4.2600 -0.8081
C 0.9978 -3.7073 -0.7950
H 0.6935 -4.3731 -1.6039
H 0.8550 -4.2455 0.1391
C 0.1898 -2.4264 -0.8374
C -1.3381 1.1684 -0.5734
H -1.3553 2.7249 2.4946
C 0.4574 2.5949 0.4274
H 0.8029 2.8716 -0.5690
H -2.5754 1.6424 1.8219
H -1.6212 4.3415 0.6350
O -0.0653 -0.3386 0.4494
N -0.9277 -0.0387 -0.6339
O 3.2128 -4.5124 -0.6510
H -0.8792 -2.6326 -0.8660
C -1.8131 3.5104 -0.0426
H -2.8874 3.3219 -0.0521
C -1.5116 1.8817 1.8209
O 2.9435 -2.4118 -1.3790
H 0.4157 -1.8466 -1.7290
C 0.4834 -1.5877 0.3785